**Bond strengths of CC(=O)CC=CB(O)O, computed (gas phase, 298.15 K, machine-learned potential, ±2 kJ/mol)**

bond: radicals formed, bond dissociation enthalpy (kJ/mol)
- C-C: C[C]=O (acetyl radical) + [CH2]C=CB(O)O, 290
- C-H: CC(=O)[CH]C=CB(O)O + [H] (hydrogen atom), 344
- C-C: [CH3] (methyl radical) + O=[C]CC=CB(O)O, 364
- C-C: [CH2]C(C)=O + [CH]=CB(O)O, 398
- C-H: [CH2]C(=O)CC=CB(O)O + [H] (hydrogen atom), 403
- C-H: CC(=O)CC=[C]B(O)O + [H] (hydrogen atom), 441
- C-H: CC(=O)C[C]=CB(O)O + [H] (hydrogen atom), 443
- O-H: CC(=O)CC=CB([O])O + [H] (hydrogen atom), 494
- C-B: [CH]=CCC(C)=O + O[B]O, 496
- B-O: CC(=O)CC=C[B]O + [OH] (hydroxyl radical), 637